# Calculated tautomeric equilibria (isolated molecules, 298.15 K, ±1.9 kJ/mol)

| tautomer A | tautomer B | ΔH (A to B) (kJ/mol) | ΔG (A to B) (kJ/mol) |
| --- | --- | --- | --- |
| O=C1CCC(Br)CC1c1ccccc1 | OC1=C(c2ccccc2)CC(Br)CC1 | 20.2 | 21.0 |
| O=C1CCC(Br)CC1c1ccccc1 | OC1=CCC(Br)CC1c1ccccc1 | 35.9 | 34.7 |
| O=C1CCC(C(=O)O)CC1 | O=C1CCC(=C(O)O)CC1 | 105.6 | 102.0 |
| O=C1CCC(C(=O)O)CC1 | OC1=CCC(=C(O)O)CC1 | 145.3 | 141.6 |
| O=C1CCC(C(=O)O)CC1 | O=C(O)C1CC=C(O)CC1 | 37.7 | 36.9 |